# Tautomeric equilibria, computed (gas phase, 298.15 K, ±1.9 kJ/mol)

tautomer A: tautomer B; ΔH (A to B) (kJ/mol); ΔG (A to B) (kJ/mol); B at equilibrium (%)
C=C(O)OCC#CC(F)F: CC(=O)OCC#CC(F)F; -109; -111; >99
C=C(O)OCC#CCC#N: CC(=O)OCC#CCC#N; -110; -113; >99
C=C(O)OCC#CCCl: CC(=O)OCC#CCCl; -110; -113; >99
C=C(O)OCC#COc1ccccc1: CC(=O)OCC#COc1ccccc1; -110; -113; >99